Relaxed molecules, calculated positions (Å). Atoms in the order of the SMILES, hydrogens last

## COC([SiH3])(CCC(=O)O)OC

C1: at (1.939, 1.947, 0.122)
O2: at (1.444, 1.085, -0.897)
C3: at (0.278, 0.350, -0.564)
Si4: at (0.071, -0.776, -2.108)
C5: at (0.459, -0.450, 0.721)
C6: at (-0.715, -1.369, 1.009)
C7: at (-0.566, -2.076, 2.326)
O8: at (0.343, -1.945, 3.101)
O9: at (-1.604, -2.907, 2.559)
O10: at (-0.815, 1.210, -0.308)
C11: at (-1.206, 2.007, -1.412)
H12: at (2.459, 1.389, 0.899)
H13: at (2.641, 2.618, -0.365)
H14: at (1.131, 2.527, 0.569)
H15: at (0.372, -0.026, -3.339)
H16: at (1.009, -1.905, -1.960)
H17: at (-1.309, -1.300, -2.177)
H18: at (1.383, -1.024, 0.649)
H19: at (0.570, 0.247, 1.552)
H20: at (-0.839, -2.136, 0.242)
H21: at (-1.649, -0.808, 1.031)
H22: at (-1.434, -3.314, 3.417)
H23: at (-1.978, 2.680, -1.053)
H24: at (-0.366, 2.584, -1.800)
H25: at (-1.621, 1.393, -2.217)

## CNC(=O)Nc1ccncc1

C1: at (-3.283, 0.919, -1.684)
N2: at (-2.305, -0.045, -1.216)
C3: at (-1.131, 0.434, -0.691)
O4: at (-0.828, 1.609, -0.724)
N5: at (-0.331, -0.565, -0.163)
C6: at (0.908, -0.410, 0.457)
C7: at (1.644, -1.562, 0.745)
C8: at (2.865, -1.439, 1.385)
N9: at (3.402, -0.275, 1.757)
C10: at (2.684, 0.815, 1.473)
C11: at (1.450, 0.817, 0.835)
H12: at (-3.679, 1.534, -0.876)
H13: at (-4.095, 0.379, -2.163)
H14: at (-2.815, 1.574, -2.412)
H15: at (-2.663, -0.901, -0.830)
H16: at (-0.587, -1.511, -0.382)
H17: at (1.270, -2.541, 0.472)
H18: at (3.443, -2.326, 1.610)
H19: at (3.120, 1.758, 1.775)
H20: at (0.933, 1.738, 0.631)

## FC(F)(F)c1ccc(C2=NNCC2)cc1

F1: at (2.605, -1.252, 3.935)
C2: at (1.284, -1.076, 3.824)
F3: at (0.942, -0.138, 4.721)
F4: at (0.695, -2.212, 4.213)
C5: at (0.883, -0.684, 2.434)
C6: at (-0.390, -0.989, 1.974)
C7: at (-0.776, -0.585, 0.702)
C8: at (0.101, 0.131, -0.115)
C9: at (-0.321, 0.567, -1.445)
N10: at (0.419, 1.324, -2.177)
N11: at (-0.292, 1.678, -3.317)
C12: at (-1.358, 0.687, -3.517)
C13: at (-1.664, 0.288, -2.077)
C14: at (1.382, 0.431, 0.363)
C15: at (1.771, 0.027, 1.628)
H16: at (-1.074, -1.542, 2.602)
H17: at (-1.769, -0.823, 0.350)
H18: at (0.348, 1.791, -4.089)
H19: at (-0.994, -0.179, -4.079)
H20: at (-2.201, 1.129, -4.040)
H21: at (-2.426, 0.933, -1.631)
H22: at (-1.987, -0.745, -1.979)
H23: at (2.060, 0.983, -0.271)
H24: at (2.762, 0.256, 1.991)